Calculated geometry (isolated molecules, Å, at the energy minimum)

48
C19H24FN3S
H -2.9159 1.7401 -5.4388
C -0.2627 1.7730 6.3133
C 0.7826 1.0617 1.2166
C 1.4037 -2.2449 0.1383
H -0.2443 0.2624 -3.3463
S -0.4489 0.8005 3.6776
H 2.5750 -4.0552 -0.3420
N 1.4072 -3.4073 -1.9732
H -3.2297 0.7618 -3.1776
H -1.0489 1.4821 -1.2375
C 0.7363 1.4837 2.6058
H 1.9918 -1.4486 0.5910
C 1.5649 2.3802 3.2101
H -2.3250 0.0860 -5.4619
H 0.9507 -2.8176 0.9452
C 0.6292 -2.1820 -2.1548
C 0.2723 -1.6923 -0.7400
C -1.6454 -1.3703 -3.0957
N -0.0238 0.1872 0.7664
C 0.1032 -0.1796 -0.6340
H 3.1281 -2.5877 -1.1406
H 1.0206 0.2531 -1.0642
C -1.2156 0.0843 -2.8667
H -2.0091 0.0646 -0.8631
C 2.2422 -3.1291 -0.8043
H -2.1791 -1.4462 -4.0437
H 2.3627 2.9054 2.7070
H -0.0982 -2.4787 -4.1176
C 0.4215 2.6105 7.1744
H -1.0967 1.1743 6.6510
C 0.1728 1.7388 4.9906
F -0.9240 -2.3121 -0.3529
H 0.7557 -4.1495 -1.7385
C -1.1024 0.3988 -1.3724
H 1.3138 -1.4356 -2.5739
H 0.1377 2.6849 8.2138
C -2.1608 1.0714 -5.0277
C -2.2249 1.0429 -3.5067
C -0.5260 -2.4118 -3.1163
C 1.4965 3.3747 6.6944
H -1.1848 1.4232 -5.3636
H -0.9600 -3.3904 -2.9005
H 1.5559 1.5310 0.5969
N 1.9228 3.3600 5.4390
H 2.0316 4.0297 7.3699
C 1.2611 2.5452 4.5984
H -2.0481 2.0523 -3.1286
H -2.3656 -1.6252 -2.3167
SMILES: CC[C@@H]1CC[C@@H]2NCC[C@@]2(F)[C@H](/N=C/c2cc3ncccc3s2)C1

48
C19H24FN3S
H 0.3128 -1.7769 -2.2561
H -2.8290 -2.5982 -1.8867
N -2.3487 -3.0232 -1.1039
H 0.9039 -1.6315 1.1696
C -1.0014 -3.4101 -1.5531
C -0.2654 -0.1169 0.1902
C -2.1380 -1.9765 -0.0975
C -0.9849 -1.1504 -0.6736
S 0.5218 4.2215 -0.4768
H 0.7698 -2.4387 -0.6922
H -2.1893 -2.0166 3.3128
H -0.9279 -3.1726 1.2474
H -3.0298 -1.3546 -0.0230
C 0.4077 -0.6960 1.4412
C 2.8022 4.9495 -3.7178
H -0.1310 1.2516 -2.4698
H -0.3270 -1.9119 4.5743
H 3.4769 5.6590 -4.1736
H 0.4680 -2.7736 3.2746
H -1.8226 2.8210 0.5584
C -0.1684 2.6576 -0.8348
H 2.0794 -1.7689 4.9398
H 2.9174 3.5699 -5.3694
C 0.3069 -1.7752 3.6954
N 1.6674 2.8286 -3.9288
F -1.5584 -0.4161 -1.7429
H 2.3627 -1.1558 3.3183
H 1.2084 -0.0069 1.7134
C 1.1242 3.0640 -2.7211
C -0.0772 -2.1900 -1.3279
C -0.4640 -0.9257 2.6809
C -1.8564 -2.5931 1.2678
C 1.6406 -1.1832 4.1331
C 2.2477 5.1979 -2.4767
C -1.8320 -1.5553 2.3897
C 0.2257 2.1764 -2.0460
N -1.2079 0.9120 0.6009
H 1.5083 -0.1624 4.4954
H -2.5400 -0.7651 2.1392
H 0.5274 0.2909 -0.4451
H -2.6570 -3.3122 1.4394
C -1.1176 2.0991 0.1487
H -1.0348 -3.7249 -2.5931
H 2.4719 6.1014 -1.9277
H -0.6579 -4.2595 -0.9639
C 2.4828 3.7631 -4.3969
H -0.6501 0.0492 3.1399
C 1.3828 4.2293 -1.9722
SMILES: CC[C@@H]1CC[C@@H]2NCC[C@]2(F)[C@@H](/N=C\c2cc3ncccc3s2)C1

48
C19H24FN3S
N 0.4547 1.3264 4.0373
C 1.2511 -0.2383 -2.8885
H -2.7693 1.9983 -1.4935
C 0.0057 -1.0517 -0.7353
C 1.1533 -0.9836 4.2746
C -0.0417 -2.2988 -2.9793
H 0.7854 0.2106 -4.8398
C -2.0690 2.2452 -0.6901
H 0.1943 2.9352 -1.9201
H -1.7938 3.2925 -0.8347
H -1.9173 -0.3328 -0.1831
H 1.2293 -2.1599 -4.7249
H 0.2370 -3.3390 -2.8407
H 1.8970 1.1212 -1.3638
H -0.1876 1.5388 0.0382
H 1.0201 2.5779 5.5546
F 1.8930 -2.1107 -1.5885
C 1.7384 0.5836 5.9428
C 0.2843 -1.7381 -4.3575
C -0.8104 1.3893 -0.8535
H 0.7313 -0.5824 -0.0621
H 1.9114 1.7680 -2.9823
H 2.2102 0.8605 6.8739
C 1.3193 1.1618 -2.2916
C 0.1186 -1.7188 2.1404
N -0.4844 -2.3114 -0.1910
H 2.2803 -0.5339 -3.1386
C -0.0822 -0.3902 2.3606
C 0.7498 -1.4095 -2.0164
C 1.0627 1.5588 5.1922
C -0.0107 1.8710 -2.0587
C 0.5057 0.0606 3.5847
H 2.3065 -1.4923 6.0361
H -2.0723 2.3665 1.4735
N 0.3878 -0.3094 -4.0677
S 1.0215 -2.4794 3.4246
C 1.7936 -0.7185 5.4831
H -0.4929 -1.9317 -5.0940
H -0.6579 0.2541 1.7163
C -1.1749 -0.0932 -0.9456
H -0.6276 1.7786 -2.9558
H -0.7258 -3.5589 1.3639
H -1.1061 -2.2053 -2.7765
H -3.1053 1.0856 0.8406
H -1.6521 -0.2839 -1.9102
H -3.6199 2.7583 0.7315
C -0.3875 -2.5725 1.0514
C -2.7537 2.1016 0.6634
SMILES: CC[C@@H]1CC[C@@H]2NCC[C@]2(F)[C@H](/N=C\c2cc3ncccc3s2)C1